# Bonds broken and formed (calculated, isolated molecules, 298.15 K, bond dissociation enthalpies in kcal/mol, machine-learned potential, ±0.5 kcal/mol)

OCCC1CN1 + CCl (chloromethane) -> CO (methanol) + ClCCC1CN1
Broken: O-C in OCCC1CN1 96.6, C-Cl in CCl (chloromethane) 83.6
Formed: O-C in CO (methanol) 91.8, C-Cl in ClCCC1CN1 85.7
ΔH = 180.2 - 177.5 = 2.7 kcal/mol

NC(=O)C1CCCC1O + [H][H] (hydrogen) -> NC=O (formamide) + OC1CCCC1 (hydroxycyclopentane)
Broken: C-C in NC(=O)C1CCCC1O 87.2, H-H in [H][H] (hydrogen) 104.1
Formed: C-H in NC=O (formamide) 93.8, C-H in OC1CCCC1 (hydroxycyclopentane) 97.0
ΔH = 191.3 - 190.8 = 0.5 kcal/mol

CC(C)(C)c1cocn1 + [H][H] (hydrogen) -> c1cocn1 + CC(C)C (isobutane)
Broken: C-C in CC(C)(C)c1cocn1 108.8, H-H in [H][H] (hydrogen) 104.1
Formed: C-H in c1cocn1 119.2, C-H in CC(C)C (isobutane) 96.8
ΔH = 212.9 - 216.0 = -3.1 kcal/mol

CCc1c[nH]c(S)n1 + N (ammonia) -> NCc1c[nH]c(S)n1 + C (methane)
Broken: C-C in CCc1c[nH]c(S)n1 78.4, N-H in N (ammonia) 107.2
Formed: C-N in NCc1c[nH]c(S)n1 74.5, C-H in C (methane) 104.7
ΔH = 185.6 - 179.2 = 6.4 kcal/mol

CC(=O)NC1CSCS1 + Cl (hydrogen chloride) -> CCl (chloromethane) + O=CNC1CSCS1
Broken: C-C in CC(=O)NC1CSCS1 89.0, Cl-H in Cl (hydrogen chloride) 103.0
Formed: C-Cl in CCl (chloromethane) 83.6, C-H in O=CNC1CSCS1 94.5
ΔH = 192.0 - 178.1 = 13.9 kcal/mol